Conformers of C=C[C@@H](CC(=O)O)S/C=C/[C@@H]1CO1, computed (gas phase, atoms numbered as in the SMILES, hydrogens last, ±0.4 kJ/mol):

conformer: shape, relative energy (kJ/mol)
1: C1-C2-C3-C4 120°; C2-C3-C4-C5 -72°; C3-C4-C5-O6 -26°; C4-C5-O7-H20 177°; C2-C3-S8-C9 65°, 0.0
2: C1-C2-C3-C4 122°; C2-C3-C4-C5 -71°; C3-C4-C5-O6 -31°; C4-C5-O7-H20 177°; C2-C3-S8-C9 63°, 0.0
3: C1-C2-C3-C4 121°; C2-C3-C4-C5 -71°; C3-C4-C5-O6 -27°; C4-C5-O7-H20 177°; C2-C3-S8-C9 63°, 0.0
4: C1-C2-C3-C4 126°; C2-C3-C4-C5 -177°; C3-C4-C5-O6 -129°; C4-C5-O7-H20 -180°; C2-C3-S8-C9 68°, 2.7
5: C1-C2-C3-C4 123°; C2-C3-C4-C5 -168°; C3-C4-C5-O6 35°; C4-C5-O7-H20 -178°; C2-C3-S8-C9 -62°, 4.6